Computed interaction energies (gas phase, molecules kept rigid in the shapes that they have in contact, zero with the same shapes far apart, ±0.4 kJ/mol)

C=CC1CCC1 and Clc1ccccc1, C···Cl

distance (Å): interaction energy (kJ/mol)
3.64: -10
3.84: -17
4.04: -18
4.24: -17
4.44: -15
4.74: -12
5.04: -9
5.54: -5
6.04: -3
7.04: -1
8.04: -1
10.04: 0

CSC(=O)CBr and CC(=O)O, O···H

1.40: -15
1.60: -41
1.80: -46
2.00: -43
2.20: -37
2.50: -28
2.80: -21
3.30: -13
3.80: -8
4.80: -3
5.80: -2
7.80: -1

C[C@@H](N)C(N)=O and C#C, O···H

1.71: -9
1.91: -19
2.11: -21
2.31: -20
2.51: -17
2.81: -13
3.11: -10
3.61: -6
4.11: -4
5.11: -2
6.11: -1
8.11: 0